Bonds broken and formed (computed, gas phase, 298.15 K, bond dissociation enthalpies in kJ/mol, ±2 kJ/mol):

CC(CC(=O)O)C(=O)NCC#N + hydrogen chloride, Cl -> CC(C(=O)NCC#N)C(Cl)C(=O)O + hydrogen, [H][H]: ΔH 82.1 kJ/mol
  broken: C-H in CC(CC(=O)O)C(=O)NCC#N 393.1, Cl-H in hydrogen chloride, Cl 431.1
  formed: C-Cl in CC(C(=O)NCC#N)C(Cl)C(=O)O 306.7, H-H in hydrogen, [H][H] 435.4

CCC(C(=O)NCC(C)C)C(C)C + hydrogen, [H][H] -> CCCNC(=O)C(CC)C(C)C + methane, C: ΔH -47.3 kJ/mol
  broken: C-C in CCC(C(=O)NCC(C)C)C(C)C 371.5, H-H in hydrogen, [H][H] 435.4
  formed: C-H in CCCNC(=O)C(CC)C(C)C 416.2, C-H in methane, C 438.0

CCC(C(=O)NCC(F)(F)F)C(=O)OC + ammonia, N -> CCC(N)C(=O)NCC(F)(F)F + methyl formate, COC=O: ΔH 52.4 kJ/mol
  broken: C-C in CCC(C(=O)NCC(F)(F)F)C(=O)OC 367.7, N-H in ammonia, N 448.6
  formed: C-N in CCC(N)C(=O)NCC(F)(F)F 348.0, C-H in methyl formate, COC=O 415.9